Computed bonds broken and formed (isolated molecules, 298.15 K, bond dissociation enthalpies in kJ/mol, from a machine-learned potential, ±2 kJ/mol)

CC(C)(C)CC(=S)OCC1CC1 + ClCl → CC(C)(C)CC(=S)OC(Cl)C1CC1 + Cl
Broken: C-H in CC(C)(C)CC(=S)OCC1CC1 399.0, Cl-Cl in ClCl 242.0
Formed: C-Cl in CC(C)(C)CC(=S)OC(Cl)C1CC1 335.2, H-Cl in Cl 431.1
ΔH = 641.0 - 766.3 = -125.3 kJ/mol